**Effects of one substituent, computed (isolated molecules, 298.15 K, ±2 kJ/mol)**

Bond dissociation enthalpy:

substituent: molecule; product; bond dissociation enthalpy (kJ/mol)
mercapto: CSCOC(=O)c1cccc(S)c1; CSCO[C]=O + Sc1c[c]ccc1; 447
methylsulfonyl: CSCOC(=O)c1cccc(S(C)(=O)=O)c1; CSCO[C]=O + CS(=O)(=O)c1c[c]ccc1; 448
H: CSCOC(=O)c1ccccc1; CSCO[C]=O + [c]1ccccc1; 448
hydroxymethyl: CSCOC(=O)c1cccc(CO)c1; CSCO[C]=O + OCc1c[c]ccc1; 448
chloro: CSCOC(=O)c1cccc(Cl)c1; CSCO[C]=O + Clc1c[c]ccc1; 448
cyano: CSCOC(=O)c1cccc(C#N)c1; CSCO[C]=O + N#Cc1c[c]ccc1; 448
nitro: CSCOC(=O)c1cccc([N+](=O)[O-])c1; CSCO[C]=O + O=[N+]([O-])c1c[c]ccc1; 449
methylthio: CSCOC(=O)c1cccc(SC)c1; CSCO[C]=O + CSc1c[c]ccc1; 449
fluoro: CSCOC(=O)c1cccc(F)c1; CSCO[C]=O + Fc1c[c]ccc1; 449
isopropyl: CSCOC(=O)c1cccc(C(C)C)c1; CSCO[C]=O + CC(C)c1c[c]ccc1; 449
bromo: CSCOC(=O)c1cccc(Br)c1; CSCO[C]=O + Brc1c[c]ccc1; 449
cyclopropyl: CSCOC(=O)c1cccc(C2CC2)c1; CSCO[C]=O + [c]1cccc(C2CC2)c1; 449
formyl: CSCOC(=O)c1cccc(C=O)c1; CSCO[C]=O + O=Cc1c[c]ccc1; 449
acetoxy: CSCOC(=O)c1cccc(OC(C)=O)c1; CSCO[C]=O + CC(=O)Oc1c[c]ccc1; 449
ethynyl: C#Cc1cccc(C(=O)OCSC)c1; C#Cc1c[c]ccc1 + CSCO[C]=O; 449
carboxy: CSCOC(=O)c1cccc(C(=O)O)c1; CSCO[C]=O + O=C(O)c1c[c]ccc1; 450
carbamoyl: CSCOC(=O)c1cccc(C(N)=O)c1; CSCO[C]=O + NC(=O)c1c[c]ccc1; 450
acetyl: CSCOC(=O)c1cccc(C(C)=O)c1; CSCO[C]=O + CC(=O)c1c[c]ccc1; 450
amino: CSCOC(=O)c1cccc(N)c1; CSCO[C]=O + Nc1c[c]ccc1; 450
vinyl: C=Cc1cccc(C(=O)OCSC)c1; C=Cc1c[c]ccc1 + CSCO[C]=O; 450
acetamido: CSCOC(=O)c1cccc(NC(C)=O)c1; CSCO[C]=O + CC(=O)Nc1c[c]ccc1; 450
methyl: CSCOC(=O)c1cccc(C)c1; CSCO[C]=O + Cc1c[c]ccc1; 450
trifluoromethyl: CSCOC(=O)c1cccc(C(F)(F)F)c1; CSCO[C]=O + FC(F)(F)c1c[c]ccc1; 450
phenyl: CSCOC(=O)c1cccc(-c2ccccc2)c1; CSCO[C]=O + [c]1cccc(-c2ccccc2)c1; 450
ethyl: CCc1cccc(C(=O)OCSC)c1; CCc1c[c]ccc1 + CSCO[C]=O; 450
methoxycarbonyl: COC(=O)c1cccc(C(=O)OCSC)c1; COC(=O)c1c[c]ccc1 + CSCO[C]=O; 450
hydroxy: CSCOC(=O)c1cccc(O)c1; CSCO[C]=O + Oc1c[c]ccc1; 451
methoxy: COc1cccc(C(=O)OCSC)c1; COc1c[c]ccc1 + CSCO[C]=O; 451
tert-butyl: CSCOC(=O)c1cccc(C(C)(C)C)c1; CSCO[C]=O + CC(C)(C)c1c[c]ccc1; 451
aminomethyl: CSCOC(=O)c1cccc(CN)c1; CSCO[C]=O + NCc1c[c]ccc1; 451
dimethylamino: CSCOC(=O)c1cccc(N(C)C)c1; CSCO[C]=O + CN(C)c1c[c]ccc1; 451

Hydrolysis of the C(=O)-O bond with O:

substituent: molecule; product; reaction enthalpy (kJ/mol)
bromo: C=CCC(=O)OCBr; C=CCC(=O)O + OCBr; -4
fluoro: C=CCC(=O)OCF; C=CCC(=O)O + OCF; -1
methylsulfonyl: C=CCC(=O)OCS(C)(=O)=O; C=CCC(=O)O + CS(=O)(=O)CO; 0
nitro: C=CCC(=O)OC[N+](=O)[O-]; C=CCC(=O)O + O=[N+]([O-])CO; 1
chloro: C=CCC(=O)OCCl; C=CCC(=O)O + OCCl; 3
formyl: C=CCC(=O)OCC=O; C=CCC(=O)O + O=CCO; 4
methoxy: C=CCC(=O)OCOC; C=CCC(=O)O + COCO; 4
acetyl: C=CCC(=O)OCC(C)=O; C=CCC(=O)O + CC(=O)CO; 4
carboxy: C=CCC(=O)OCC(=O)O; C=CCC(=O)O + O=C(O)CO; 6
carbamoyl: C=CCC(=O)OCC(N)=O; C=CCC(=O)O + NC(=O)CO; 7
trifluoromethyl: C=CCC(=O)OCC(F)(F)F; C=CCC(=O)O + OCC(F)(F)F; 7
methylthio: C=CCC(=O)OCSC; C=CCC(=O)O + CSCO; 8
cyano: C=CCC(=O)OCC#N; C=CCC(=O)O + N#CCO; 10
aminomethyl: C=CCC(=O)OCCN; C=CCC(=O)O + NCCO; 11
acetamido: C=CCC(=O)OCNC(C)=O; C=CCC(=O)O + CC(=O)NCO; 11
ethynyl: C#CCOC(=O)CC=C; C#CCO + C=CCC(=O)O; 13
mercapto: C=CCC(=O)OCS; C=CCC(=O)O + OCS; 14
hydroxy: C=CCC(=O)OCO; C=CCC(=O)O + OCO; 14
hydroxymethyl: C=CCC(=O)OCCO; C=CCC(=O)O + OCCO; 16
benzyl: C=CCC(=O)OCCc1ccccc1; C=CCC(=O)O + OCCc1ccccc1; 16
vinyl: C=CCOC(=O)CC=C; C=CCC(=O)O + C=CCO; 16
dihydroxyboryl: C=CCC(=O)OCB(O)O; C=CCC(=O)O + OCB(O)O; 17
cyclopropyl: C=CCC(=O)OCC1CC1; C=CCC(=O)O + OCC1CC1; 17
phenyl: C=CCC(=O)OCc1ccccc1; C=CCC(=O)O + OCc1ccccc1; 18
dimethylamino: C=CCC(=O)OCN(C)C; C=CCC(=O)O + CN(C)CO; 19
4-aminophenyl: C=CCC(=O)OCc1ccc(N)cc1; C=CCC(=O)O + Nc1ccc(CO)cc1; 20
methyl: C=CCC(=O)OCC; C=CCC(=O)O + CCO; 20
isopropyl: C=CCC(=O)OCC(C)C; C=CCC(=O)O + CC(C)CO; 20
ethyl: C=CCC(=O)OCCC; C=CCC(=O)O + CCCO; 20
tert-butyl: C=CCC(=O)OCC(C)(C)C; C=CCC(=O)O + CC(C)(C)CO; 20
H: C=CCC(=O)OC; C=CCC(=O)O + CO; 20
silyl: C=CCC(=O)OC[SiH3]; C=CCC(=O)O + OC[SiH3]; 21
amino: C=CCC(=O)OCN; C=CCC(=O)O + NCO; 22